# Conformers of COCC[C@@H](Br)C=O, calculated (isolated molecules, atoms numbered as in the SMILES, hydrogens last, ±0.4 kJ/mol)

conformer  shape                                                                    energy above the lowest (kJ/mol)
1          C1-O2-C3-C4 -178°; O2-C3-C4-C5 57°; C3-C4-C5-Br6 66°; C4-C5-C7-O8 3°     0.0
2          C1-O2-C3-C4 -179°; O2-C3-C4-C5 -57°; C3-C4-C5-Br6 173°; C4-C5-C7-O8 -4°  2.1
3          C1-O2-C3-C4 -172°; O2-C3-C4-C5 66°; C3-C4-C5-Br6 180°; C4-C5-C7-O8 131°  3.3
4          C1-O2-C3-C4 175°; O2-C3-C4-C5 -54°; C3-C4-C5-Br6 -56°; C4-C5-C7-O8 75°   3.4
5          C1-O2-C3-C4 -177°; O2-C3-C4-C5 59°; C3-C4-C5-Br6 64°; C4-C5-C7-O8 115°   3.7